Calculated forces (±0.009 eV/Å), one bond to hydrogen stretched or pressed. Atoms in the order of the SMILES, hydrogens last

| molecule | bond | relaxed length (Å) | length (Å) | force on H, away from its neighbour (eV/Å) | energy above the relaxed shape (eV) |
| --- | --- | --- | --- | --- | --- |
| O=C(CS)/N=C/CCl | C3–H9 | 1.09 | 1.42 | -4.48 | 1.00 |